## Geometry, computed (gas phase, Å, at the energy minimum)

### COC/C(C)=N\O, C4H9NO2

16
COC/C(C)=N\O
C -1.973 -0.462 -0.381
H 2.063 -0.696 1.899
C 1.773 -1.388 1.102
H -2.159 -0.713 0.662
H -2.876 -0.058 -0.829
H -0.344 3.287 -1.472
H 0.770 0.979 0.795
H 1.227 0.320 -0.771
O -0.008 2.494 -1.052
N -1.151 1.663 -1.034
C -0.875 0.542 -0.486
O 0.502 -1.064 0.589
C 0.495 0.232 0.041
H 1.714 -2.394 1.505
H 2.535 -1.356 0.317
H -1.692 -1.386 -0.884

Rotational constants (GHz): 4.412, 1.660, 1.234

### COC/C(CC(C)=O)=N/O, C6H11NO3

21
COC/C(CC(C)=O)=N/O
H -0.437 3.497 -0.528
O 0.915 1.240 -2.022
H -3.121 0.082 -1.237
C 0.089 0.757 0.166
H 1.081 3.310 0.336
C 0.598 -1.721 -0.359
H 1.098 3.691 -1.409
C 0.590 3.142 -0.622
C -0.363 -0.568 -0.356
O 1.128 -1.968 0.927
H 0.659 -2.694 2.751
H -0.710 1.246 0.722
H -0.222 -3.463 1.411
H 0.097 -2.606 -0.760
C 0.564 1.675 -0.950
H 1.445 -1.468 -0.995
C 0.163 -2.517 1.802
O -2.300 0.385 -0.842
N -1.524 -0.788 -0.839
H 0.929 0.606 0.848
H -0.679 -1.838 1.954

Rotational constants (GHz): 1.898, 0.842, 0.709

### COC/C(CCF)=N\O, C5H10FNO2

19
COC/C(CCF)=N\O
H -0.974 2.164 2.626
H 1.539 -1.075 -0.051
H -2.625 -2.059 -0.910
H 2.635 1.726 0.512
O -0.850 -1.008 -1.097
C 1.460 0.012 -0.096
C 2.650 0.641 0.588
C 0.153 0.431 0.499
C -2.036 -1.522 -1.659
H -1.755 0.720 -0.403
C -1.133 -0.112 -0.052
H -1.749 -2.208 -2.450
H 2.708 0.361 1.637
O -1.130 1.546 1.909
H 1.465 0.267 -1.157
H -1.691 -0.606 0.752
N 0.178 1.257 1.473
F 3.804 0.185 -0.041
H -2.650 -0.721 -2.079

Rotational constants (GHz): 1.869, 0.941, 0.636

### COC/C(CN)=N/O, C4H10N2O2

18
COC/C(CN)=N/O
C -2.074 0.921 0.458
H 2.001 -1.088 2.127
C 0.156 1.324 -0.173
H -2.720 0.951 1.330
H -2.086 -0.086 0.033
C 1.073 -1.062 0.316
H -2.447 1.620 -0.295
H 0.284 -1.711 -3.100
H 1.907 -1.557 -0.181
O 0.531 -1.657 -2.174
N 0.195 -0.328 -1.857
H 0.781 -0.009 2.038
N 1.557 -0.410 1.526
H 0.318 -1.840 0.486
O -0.781 1.292 0.893
H 1.047 1.799 0.229
H -0.229 1.903 -1.016
C 0.488 -0.062 -0.642

Rotational constants (GHz): 2.500, 1.608, 1.151

### COC/C(CN)=N\O, C4H10N2O2

18
COC/C(CN)=N\O
O 1.510 -0.963 -1.951
H 2.316 -1.392 -2.245
H 2.030 -1.662 1.969
O -1.421 0.710 0.109
H -0.156 -0.668 1.916
C -0.481 0.147 -0.773
H -0.148 0.883 -1.515
H -0.917 -0.689 -1.332
H -3.048 0.360 -1.124
H 0.604 0.879 1.737
C 0.730 -0.180 1.509
H 2.732 -0.228 1.809
C -2.553 1.176 -0.588
C 0.703 -0.340 0.009
H -2.279 1.952 -1.309
H -3.237 1.591 0.145
N 1.910 -0.681 2.188
N 1.705 -0.895 -0.554

Rotational constants (GHz): 2.590, 1.372, 0.916

### COC/C(COc1ccccc1)=N\O, C10H13NO3

27
COC/C(COc1ccccc1)=N\O
H -0.572 -0.363 -2.225
C 0.013 1.656 -0.445
H -1.989 -2.308 -2.681
C -1.126 -3.532 -1.148
H 1.393 -2.530 0.904
C -0.139 1.835 1.035
O 1.376 -0.331 -0.298
C 1.227 0.925 -0.943
C 0.511 -1.334 -0.629
C -1.252 -2.369 -1.892
H 1.179 0.822 -2.027
H -1.762 -4.381 -1.350
H 2.120 1.480 -0.670
C -0.441 -1.261 -1.642
O 1.126 2.174 1.556
C 1.104 2.210 2.965
N -0.814 2.047 -1.335
C -0.171 -3.591 -0.135
H 2.095 2.505 3.295
H -0.876 2.608 1.256
H 0.371 2.936 3.330
H -0.490 0.888 1.467
O -1.912 2.722 -0.782
H 0.862 1.226 3.377
H -2.417 2.956 -1.563
H -0.060 -4.490 0.454
C 0.644 -2.501 0.126

Rotational constants (GHz): 1.036, 0.432, 0.351